Geometry of COP(=O)(OC)[C@H]1CCC[C@H](C(F)(F)F)C1, C9H16F3O3P (calculated, isolated molecules, Å, at the energy minimum)

32
C9H16F3O3P
H 0.772 -4.171 1.412
H 1.723 -2.712 1.060
H 0.839 1.017 2.437
H -2.649 -3.342 -0.694
P -0.637 -1.318 -0.031
H 2.937 0.774 1.183
O -2.204 -1.373 -0.217
H -1.782 1.318 -0.277
C 0.860 -3.306 0.764
H 1.158 -0.682 2.157
C -0.828 1.430 0.238
H 0.976 -3.613 -0.271
F 0.828 3.438 -2.373
H 0.350 1.053 -1.524
H 2.118 -0.132 -0.085
C -2.746 -2.346 -1.121
H -1.230 -0.003 1.787
H -2.230 -2.297 -2.077
C 1.621 1.957 -0.044
C 1.987 0.655 0.660
H 2.392 2.229 -0.764
O 0.156 -1.356 -1.265
F -1.261 2.984 -2.116
C -0.482 0.146 1.004
F -0.219 4.135 -0.624
C 0.273 1.819 -0.750
C -0.095 3.095 -1.465
H 1.558 2.765 0.690
H -0.945 2.234 0.969
C 0.903 0.253 1.657
H -3.794 -2.099 -1.247
O -0.349 -2.553 0.929

Rotational constants (GHz): 0.827, 0.301, 0.257